Calculated isomers (gas phase, 298.15 K)

**C3H6FNO4S (±0.5 kcal/mol)**

| isomer | enthalpy above the lowest of these (kcal/mol) |
| --- | --- |
| CS(=O)(=O)C[C@@H](F)[N+](=O)[O-] | 79.5 |
| O=C(O)CNS(=O)(=O)CF | 8.5 |
| O=C(O)CS(=O)(=O)NCF | 0.0 |

**C9H18O3 (±0.2 kcal/mol)**

| isomer | enthalpy above the lowest of these (kcal/mol) |
| --- | --- |
| CC(C)(C)C[C@@H](O)[C@H](O)[C@H]1CO1 | 0.4 |
| CC(C)(C)C[C@@H](O)[C@@H](O)[C@H]1CO1 | 0.1 |
| CC(C)(C)C[C@@H](O)[C@@H](O)[C@@H]1CO1 | 0.1 |
| CC(C)(C)C[C@@H](O)[C@H](O)[C@@H]1CO1 | 0.0 |

**C5H9N (±0.16 kcal/mol)**

| isomer | enthalpy above the lowest of these (kcal/mol) |
| --- | --- |
| C/C=C\N1CC1 | 1.1 |
| C/C=C/N1CC1 | 0.0 |

**C9H12O2 (±0.5 kcal/mol)**

| isomer | enthalpy above the lowest of these (kcal/mol) |
| --- | --- |
| CC#C[C@@H](O)/C=C/C(=O)CC | 10.1 |
| C=C(C)CC=C=CC(=O)OC | 0.0 |